# Geometry (calculated, isolated molecules, Å, at the energy minimum)

## O=C(O)c1cccc(B(O)O)c1C(=O)Oc1nnn[nH]1, C9H7BN4O6

27
C9H7BN4O6
H -4.373 -0.030 -0.865
H 3.680 -0.029 -0.042
C -0.388 -2.388 -0.575
C -1.256 1.294 -0.427
O 1.157 -0.435 1.140
C -3.301 -0.003 -0.731
O 1.773 0.576 -0.784
N 4.052 -1.287 2.733
H -0.508 -4.244 -0.546
H -1.085 4.582 0.104
O -1.503 3.718 0.100
O 0.810 -2.405 -0.719
H 1.163 2.382 -0.980
B -0.643 2.751 -0.320
N 3.556 -0.432 0.870
O 0.621 3.105 -0.651
C -0.548 0.087 -0.370
C -2.647 1.212 -0.596
C 2.425 -0.668 1.541
H -3.214 2.132 -0.618
C -1.199 -1.146 -0.519
C -2.576 -1.187 -0.702
O -1.125 -3.504 -0.478
H -3.064 -2.141 -0.827
C 0.917 0.096 -0.086
N 2.694 -1.197 2.702
N 4.580 -0.837 1.647

Rotational constants (GHz): 0.480, 0.277, 0.195

## O=C(O)c1cccc(C(F)(F)F)c1Cl, C8H4ClF3O2

18
C8H4ClF3O2
H 3.159 2.709 -1.007
C 1.505 2.039 -0.475
C 0.746 0.759 -0.382
O 2.757 1.834 -0.939
H 0.461 -2.162 -2.091
F -2.973 -0.018 1.645
F -2.596 -2.119 1.425
H -1.276 -2.532 -0.369
C 0.269 -1.408 -1.342
C -0.706 -1.617 -0.378
O 1.081 3.132 -0.216
F -1.486 -0.986 2.871
C -0.955 -0.656 0.595
H 1.764 -0.054 -2.073
Cl -0.508 1.705 1.830
C 0.996 -0.230 -1.334
C -2.006 -0.938 1.642
C -0.231 0.541 0.596

Rotational constants (GHz): 1.107, 0.451, 0.345